Distorted molecules, calculated positions (Å), displacements from the relaxed shape (Å), forces (eV/Å, ±0.009) and work on the way back, half of force times distance (eV). Atoms in the order of the SMILES, hydrogens last

# CO/C(C)=N/Cc1cccs1

atom x y z dx dy dz Fx Fy Fz work
C1 0.710 2.346 2.495 0.000 0.000 0.000 -0.001 -0.009 -0.019 0.000
O2 0.506 0.939 2.607 0.000 0.000 0.000 -0.006 0.001 -0.007 0.000
C3 -0.183 0.371 1.599 0.000 0.000 0.000 0.010 0.014 0.008 0.000
C4 -0.334 -1.106 1.804 0.000 0.000 0.000 -0.027 -0.012 -0.002 0.000
N5 -0.608 1.076 0.633 0.000 0.000 0.000 0.003 0.009 0.019 0.000
C6 -1.315 0.389 -0.438 0.000 0.000 0.000 -0.018 -0.010 -0.040 0.000
C7 -0.376 -0.202 -1.448 0.000 0.000 0.000 -0.005 -0.004 0.012 0.000
C8 -0.463 -1.419 -2.066 0.000 0.000 0.000 -0.002 0.059 0.032 0.000
C9 0.586 -1.647 -2.998 0.000 0.000 0.000 -0.375 3.160 2.035 0.000
C10 1.454 -0.596 -3.065 0.000 0.000 0.000 -0.029 0.063 0.047 0.000
S11 1.002 0.668 -2.000 0.000 0.000 0.000 0.004 0.017 0.011 0.000
H12 1.270 2.627 3.380 0.000 0.000 0.000 0.007 0.000 0.005 0.000
H13 1.269 2.579 1.591 0.000 0.000 0.000 -0.011 -0.006 0.013 0.000
H14 -0.244 2.867 2.458 0.000 0.000 0.000 0.003 0.004 -0.003 0.000
H15 0.177 -1.410 2.711 0.000 0.000 0.000 0.004 0.002 0.003 0.000
H16 0.079 -1.644 0.952 0.000 0.000 0.000 -0.002 0.004 0.002 0.000
H17 -1.389 -1.370 1.886 0.000 0.000 0.000 0.022 0.001 0.002 0.000
H18 -1.963 -0.416 -0.076 0.000 0.000 0.000 0.008 0.013 -0.001 0.000
H19 -1.958 1.124 -0.923 0.000 0.000 0.000 0.011 -0.006 0.013 0.000
H20 -1.255 -2.124 -1.856 0.000 0.000 0.000 0.005 -0.001 -0.002 0.000
H21 0.688 -2.477 -3.533 -0.009 0.072 0.046 0.397 -3.298 -2.128 0.169
H22 2.340 -0.503 -3.669 0.000 0.000 0.000 0.001 -0.003 -0.002 0.000

Sum of the work: 0.169 eV. Energy above the relaxed shape: 0.156 eV

# C#C[C@H](O)/C=C/Cl

atom x y z dx dy dz Fx Fy Fz work
C1 -0.201 -0.506 2.346 -0.029 0.012 0.016 -1.130 -0.645 2.206 -0.030
C2 0.362 -0.335 1.315 0.017 0.011 0.059 0.777 0.427 -2.298 0.059
C3 0.993 -0.073 -0.007 0.022 0.022 0.041 -1.757 -0.741 -0.743 0.043
O4 1.761 1.082 0.019 -0.022 0.010 0.040 -0.474 1.873 0.096 -0.016
C5 -0.086 0.014 -1.206 -0.064 0.029 -0.030 4.030 -0.108 1.525 0.153
C6 -1.353 -0.101 -0.947 -0.019 0.043 0.072 0.141 0.487 -3.717 0.125
Cl7 -2.416 -0.005 -2.298 0.021 0.021 0.040 -0.740 0.018 -0.152 0.011
H8 -0.680 -0.763 3.279 -0.062 -0.085 -0.002 0.296 0.282 -0.529 0.021
H9 1.658 -0.923 -0.205 -0.012 -0.016 0.051 -0.028 0.387 -0.146 0.007
H10 1.138 1.850 0.160 -0.078 0.037 -0.049 1.101 -1.304 -0.209 0.062
H11 0.403 0.179 -2.195 0.001 0.002 -0.043 -0.833 -0.137 0.886 0.020
H12 -1.789 -0.269 -0.062 0.015 0.067 0.005 -1.385 -0.540 3.080 0.021

Sum of the work: 0.473 eV. Energy above the relaxed shape: 0.473 eV

# C=CC(=O)CCl

atom x y z dx dy dz Fx Fy Fz work
C1 0.773 1.236 -1.176 -0.135 -0.165 0.030 2.287 4.754 -2.763 0.588
C2 -0.135 0.634 -0.424 -0.117 0.005 0.212 -0.865 0.729 -4.839 0.461
C3 0.388 -0.526 0.263 0.018 -0.125 -0.099 -3.752 0.630 3.585 0.251
O4 1.519 -0.707 0.562 0.000 -0.091 -0.116 2.345 -0.618 -0.321 -0.047
C5 -0.696 -1.340 1.018 0.046 -0.098 0.055 -9.099 9.356 -15.036 1.081
Cl6 -2.042 -0.253 1.805 -0.010 -0.040 0.170 1.683 -1.346 -1.033 0.069
H7 0.563 2.055 -2.105 -0.082 -0.089 -0.162 -0.041 -2.443 2.728 0.111
H8 1.843 1.313 -0.966 -0.105 0.022 -0.036 -0.205 -0.768 0.108 0.000
H9 -1.015 0.807 -1.133 0.051 0.082 -0.252 -0.235 -1.243 2.456 0.366
H10 -1.134 -1.977 0.130 0.061 -0.111 -0.066 0.128 0.984 2.162 0.122
H11 -0.311 -1.802 1.602 0.027 0.050 -0.159 7.754 -10.033 12.954 1.176

Sum of the work: 4.178 eV. Energy above the relaxed shape: 3.833 eV

# CS(=O)(=O)[C@H]1C(=O)NC(=O)[C@H]1C(=O)O

atom x y z dx dy dz Fx Fy Fz work
C1 0.948 -0.766 2.159 -0.099 0.067 0.066 6.607 -0.856 -3.901 0.484
S2 1.156 0.732 1.273 -0.057 0.026 0.016 0.724 -2.401 -1.315 0.062
O3 0.187 1.612 1.750 -0.039 -0.010 -0.005 -1.811 2.243 0.842 -0.022
O4 2.533 1.047 1.223 -0.064 -0.020 -0.029 1.085 0.495 0.356 0.045
C5 0.765 0.434 -0.484 -0.008 0.000 -0.005 -0.100 -0.448 -0.341 -0.001
C6 1.015 -0.967 -1.071 0.014 -0.003 -0.028 0.656 -0.698 0.345 -0.001
O7 1.897 -1.765 -0.798 0.043 -0.010 -0.047 -1.203 1.029 -0.315 0.024
N8 0.068 -1.105 -2.075 0.022 0.026 -0.045 -0.284 0.267 0.479 0.010
C9 -0.922 -0.087 -2.074 -0.020 0.040 0.028 -1.030 -2.660 -4.001 0.099
O10 -1.837 -0.057 -2.895 -0.055 -0.011 0.018 1.371 0.143 1.510 0.025
C11 -0.664 0.805 -0.986 -0.024 -0.014 -0.063 1.015 2.060 2.529 0.106
C12 -1.745 0.507 0.065 -0.044 0.021 -0.044 2.282 -2.062 0.091 0.074
O13 -1.737 -0.545 0.658 0.002 0.023 -0.034 -0.160 -0.252 -0.061 0.002
O14 -2.576 1.447 0.235 0.026 -0.007 0.002 -2.256 2.335 0.120 0.037
H15 1.727 -1.540 1.673 -0.034 -0.006 0.001 -1.811 1.676 1.026 -0.026
H16 1.258 -0.599 3.106 -0.034 0.001 -0.021 0.896 0.774 3.018 0.047
H17 0.048 -1.109 2.094 0.026 0.070 0.091 -5.463 -1.889 -0.415 0.156
H18 1.546 1.030 -0.996 0.048 -0.052 -0.019 -0.529 0.098 0.345 0.019
H19 0.008 -1.970 -2.606 -0.013 -0.026 0.019 -0.130 0.481 0.028 0.005
H20 -0.680 1.864 -1.250 0.053 0.011 -0.014 -0.323 -0.253 -0.209 0.008
H21 -3.287 1.190 0.849 -0.036 0.030 -0.037 0.464 -0.085 -0.128 0.007

Sum of the work: 1.161 eV. Energy above the relaxed shape: 1.120 eV

# CN(C=O)CN

atom x y z dx dy dz Fx Fy Fz work
C1 0.296 0.981 1.206 -0.018 -0.015 -0.019 1.606 1.548 1.016 0.036
N2 -0.167 -0.091 0.456 0.014 0.028 0.003 -1.288 -1.499 -1.160 0.032
C3 -1.482 -0.399 0.367 0.021 0.004 -0.022 -0.795 1.763 1.777 0.024
O4 -1.977 -1.181 -0.390 0.017 0.035 -0.018 -0.307 -1.099 -1.032 0.013
C5 0.680 -0.756 -0.499 -0.027 0.026 -0.001 1.695 -0.677 -0.250 0.032
N6 0.678 -0.260 -1.870 0.011 0.025 -0.018 -0.040 -0.162 0.613 0.008
H7 0.673 1.820 0.590 0.001 0.019 0.011 -0.175 -0.315 0.090 0.003
H8 -0.479 1.384 1.841 0.008 -0.006 -0.005 -0.301 -0.004 0.130 0.002
H9 1.133 0.671 1.858 0.001 -0.011 -0.015 -0.308 0.141 -0.189 0.000
H10 -2.139 0.185 1.098 -0.034 0.012 -0.010 0.798 -0.454 -0.531 0.014
H11 0.425 -1.832 -0.536 -0.008 0.000 -0.020 -0.034 0.706 0.091 0.001
H12 1.718 -0.681 -0.099 -0.001 0.005 0.011 -0.645 -0.050 -0.322 0.002
H13 -0.252 -0.388 -2.237 0.009 0.032 -0.005 -0.080 0.151 -0.188 -0.003
H14 0.928 0.720 -1.904 0.042 0.020 -0.011 -0.127 -0.049 -0.045 0.003

Sum of the work: 0.164 eV. Energy above the relaxed shape: 0.161 eV

# C#Cc1ccc(-c2ccc(N)cc2)[nH]1

atom x y z dx dy dz Fx Fy Fz work
C1 -2.469 -2.493 -4.154 0.038 0.003 0.061 -19.361 -2.374 -27.658 1.215
C2 -1.872 -2.434 -3.315 -0.048 -0.082 -0.086 19.336 3.356 26.140 1.726
C3 -0.905 -2.168 -2.169 0.124 -0.002 -0.095 -2.095 -1.454 0.942 0.173
C4 -0.286 -3.122 -1.352 0.008 -0.059 -0.029 -0.380 10.836 2.077 0.351
C5 0.240 -2.180 -0.218 -0.060 0.159 0.046 4.166 -14.894 0.541 1.297
C6 -0.119 -1.029 -0.392 -0.039 -0.013 -0.004 0.799 9.426 5.751 0.088
C7 0.237 0.227 0.554 -0.010 0.074 0.132 -1.722 -4.792 -4.499 0.466
C8 0.545 0.103 1.874 0.003 0.087 0.092 -3.508 -14.349 -6.600 0.933
C9 0.946 0.968 2.554 0.086 -0.147 -0.008 3.951 16.435 9.185 1.075
C10 0.859 2.502 2.129 -0.028 0.105 0.121 -1.806 -9.727 -7.925 0.965
N11 1.151 3.489 2.816 0.013 -0.024 0.007 3.558 7.914 4.106 0.057
C12 0.579 2.613 0.710 -0.011 0.069 0.058 0.686 -2.640 0.970 0.067
C13 0.397 1.347 -0.080 0.114 -0.091 0.045 -1.110 7.049 -2.909 0.449
N14 -0.900 -0.993 -1.378 -0.022 -0.065 0.117 -4.264 1.764 -7.259 0.435
H15 -3.110 -2.584 -5.175 -0.006 0.049 -0.093 2.012 0.285 3.436 0.159
H16 -0.212 -4.019 -1.633 -0.015 0.094 -0.096 1.059 -7.017 -1.344 0.273
H17 0.896 -2.742 0.456 -0.068 -0.013 -0.032 -0.180 1.188 0.218 0.005
H18 0.646 -0.996 2.162 0.141 -0.031 -0.074 -0.429 1.476 0.186 0.060
H19 1.192 1.010 3.584 0.120 0.025 -0.031 0.473 -1.044 0.892 -0.002
H20 1.420 4.294 2.142 -0.064 -0.020 -0.164 -0.501 -1.367 2.322 0.161
H21 1.758 3.416 3.679 0.056 0.094 0.059 -1.192 0.102 -1.620 0.076
H22 0.696 3.538 0.169 0.083 0.009 -0.034 -0.093 0.284 0.093 0.004
H23 0.154 1.542 -1.281 0.057 -0.037 -0.098 0.852 -0.844 3.334 0.123
H24 -1.349 -0.153 -1.665 0.024 -0.047 0.122 -0.251 0.385 -0.377 0.035

Sum of the work: 10.193 eV. Energy above the relaxed shape: 9.492 eV